# Computed deprotonation enthalpies of CC(=O)NC1CC(CO)C(=O)O1 (isolated molecules, 298.15 K, machine-learned potential, ±2 kJ/mol)

ion formed: atom; deprotonation enthalpy (kJ/mol)
CC(=O)[N-]C1CC(CO)C(=O)O1: N; 1425
CC(=O)NC1C[C-](CO)C(=O)O1: C; 1483
[CH2-]C(=O)NC1CC(CO)C(=O)O1: C; 1516